Reaction energies (calculated, isolated molecules, 298.15 K, from a machine-learned potential, ±3 kJ/mol):

reaction: type | ΔH (kJ/mol) | ΔG (kJ/mol) | log10 K
- CCCCCc1ccccc1 + 1-propanol, CCCO = OCCCCCCCc1ccccc1 + methane, C: reverse of the exchange of groups with methane | -11 | -1 | 0.1
- CCCCCCCO + toluene, Cc1ccccc1 = OCCCCCCCc1ccccc1 + methane, C: reverse of the exchange of groups with methane | -12 | 2 | -0.3
- N#Cc1ccc2c([N+](=O)[O-])cc(F)nc2c1 + water, O = N#Cc1ccc2ccc(F)nc2c1 + nitric acid, O[N+](=O)[O-]: reverse of the nitration of the aromatic ring with nitric acid | 93 | 87 | -15.3
- hydrogen cyanide, C#N + Cc1ccc2ccc(F)nc2c1 = N#Cc1ccc2ccc(F)nc2c1 + methane, C: reverse of the exchange of groups with methane | -30 | -26 | 4.6